Calculated positions (Å) and forces (eV/Å, ±0.009), distorted molecules. Atoms in the order of the SMILES, hydrogens last

Cc1cccnc1[S@](C)=O:

Energy above the relaxed shape: 0.559 eV

atom x y z Fx Fy Fz
C1 -1.276 0.278 1.977 6.333 6.901 1.372
C2 -0.549 0.720 0.678 -0.867 -0.845 0.338
C3 -0.771 1.959 0.083 -0.044 -0.061 0.238
C4 -0.156 2.282 -1.119 0.076 0.016 0.020
C5 0.682 1.347 -1.705 -0.006 -0.045 0.050
N6 0.910 0.145 -1.166 0.069 0.047 0.004
C7 0.301 -0.148 -0.023 0.019 0.055 -0.047
S8 0.659 -1.764 0.715 -0.059 -0.033 -0.003
C9 1.254 -2.581 -0.762 0.027 -0.010 -0.003
O10 -0.643 -2.394 1.056 0.034 0.007 -0.018
H11 -1.934 -0.408 1.868 -4.313 -4.495 -0.735
H12 -1.650 1.258 2.421 -0.087 -1.394 -0.482
H13 -0.452 -0.010 2.700 -1.118 -0.149 -0.705
H14 -1.421 2.670 0.574 -0.044 -0.003 -0.020
H15 -0.320 3.240 -1.590 0.001 0.001 0.004
H16 1.192 1.556 -2.635 -0.005 -0.001 -0.021
H17 1.459 -3.603 -0.452 -0.008 0.020 -0.003
H18 2.154 -2.090 -1.118 -0.013 -0.013 0.012
H19 0.473 -2.552 -1.517 0.005 0.002 -0.001

C#CC[C@](O)(OC)c1ccccc1:

Energy above the relaxed shape: 0.286 eV

atom x y z Fx Fy Fz
C1 3.776 -0.975 -1.782 1.394 -0.124 -0.382
C2 2.710 -1.177 -1.249 -0.289 0.149 -0.252
C3 1.336 -1.303 -0.738 0.438 0.354 0.294
C4 0.768 0.058 -0.304 2.451 1.380 -0.824
O5 0.955 1.014 -1.355 -0.560 -0.471 0.255
O6 1.583 0.458 0.807 -0.689 -0.345 -0.323
C7 1.273 1.764 1.273 1.714 0.377 0.335
C8 -0.658 -0.007 0.023 -2.091 -1.346 1.370
C9 -1.683 0.369 -0.850 1.178 0.193 0.441
C10 -2.999 0.214 -0.511 -1.462 -0.573 0.930
C11 -3.372 -0.382 0.720 0.101 0.689 -1.262
C12 -2.376 -0.809 1.564 0.107 -0.244 0.531
C13 -1.049 -0.655 1.234 1.289 0.983 -1.132
H14 4.802 -0.907 -2.196 -1.513 -0.013 0.579
H15 0.684 -1.716 -1.493 -0.105 -0.181 -0.185
H16 1.339 -1.939 0.137 -0.116 -0.283 0.143
H17 1.848 0.907 -1.705 -0.041 -0.137 0.190
H18 0.255 1.845 1.577 -0.844 0.047 0.276
H19 1.490 2.524 0.506 -0.104 -0.310 0.273
H20 1.947 1.934 2.150 -0.651 -0.134 -0.753
H21 -1.402 0.850 -1.749 0.102 0.301 -0.808
H22 -3.777 0.536 -1.194 0.111 0.020 0.059
H23 -4.411 -0.467 0.997 -0.057 -0.060 -0.056
H24 -2.602 -1.257 2.512 -0.231 -0.144 0.236
H25 -0.257 -0.940 1.915 -0.128 -0.127 0.068

N#CC(=O)/C=C\[C@H](O)[N+](=O)[O-]:

Energy above the relaxed shape: 0.331 eV

atom x y z Fx Fy Fz
N1 3.171 2.584 1.659 2.434 2.499 1.569
C2 2.434 1.870 1.193 -2.519 -2.905 -1.647
C3 1.507 0.879 0.587 1.683 -1.402 -0.895
O4 1.956 -0.171 0.122 -0.475 1.394 0.765
C5 0.135 1.299 0.540 -0.186 0.418 0.728
C6 -0.868 0.651 -0.005 -0.538 -2.026 -1.671
C7 -0.739 -0.642 -0.807 1.017 0.803 -0.281
O8 -1.759 -0.693 -1.723 -0.287 -1.635 -0.874
N9 -0.807 -1.843 0.091 -0.094 -2.486 1.294
O10 -0.437 -1.794 1.269 -0.376 0.522 -1.429
O11 -1.185 -2.899 -0.461 0.375 1.486 0.359
H12 -0.086 2.183 1.070 -0.145 1.004 0.427
H13 -1.878 1.008 -0.031 -0.270 0.378 0.281
H14 0.270 -0.752 -1.275 -0.680 0.158 0.440
H15 -1.759 -1.615 -2.139 0.062 1.792 0.936

N=C(C[SiH3])C(N)=O:

Energy above the relaxed shape: 6.404 eV

atom x y z Fx Fy Fz
N1 0.851 0.457 -1.602 -31.765 5.117 4.512
C2 0.217 0.635 -0.491 2.453 -2.386 0.386
C3 0.844 0.272 0.856 7.699 -7.892 -12.695
Si4 0.848 -1.629 1.272 -3.850 4.563 3.000
C5 -1.286 0.830 -0.407 4.273 -0.361 3.873
N6 -1.844 0.948 -1.487 -5.088 0.823 -8.638
O7 -1.870 0.888 0.634 -0.645 -0.021 3.133
H8 1.581 0.364 -1.724 29.200 -4.018 -3.519
H9 2.006 0.617 0.668 -2.358 -1.180 0.570
H10 0.608 0.792 1.497 -4.909 8.996 11.799
H11 1.557 -1.695 2.513 0.215 -0.341 0.873
H12 -0.617 -1.965 1.295 0.577 -0.259 0.218
H13 1.473 -2.263 0.361 2.806 -2.955 -4.179
H14 -2.907 1.103 -1.422 2.538 -0.421 -0.694
H15 -1.288 0.817 -2.372 -1.148 0.335 1.360

N/C=C/C=C/c1ccc(Cl)cc1:

Energy above the relaxed shape: 3.125 eV

atom x y z Fx Fy Fz
N1 2.303 -4.439 0.644 -2.352 1.266 0.349
C2 2.067 -3.100 0.220 -3.061 0.924 1.645
C3 0.857 -2.417 0.518 1.474 -1.847 -0.654
C4 0.560 -0.979 0.178 8.035 -6.151 -1.055
C5 -0.568 -0.474 0.330 -4.622 5.851 0.137
C6 -0.753 1.047 -0.007 -5.324 -6.153 2.817
C7 -2.091 1.474 0.269 -0.613 -0.912 0.052
C8 -2.363 2.790 -0.050 -7.329 -1.439 2.969
C9 -1.420 3.564 -0.485 0.529 5.943 -3.276
Cl10 -1.928 5.325 -1.163 0.661 -2.199 1.175
C11 -0.217 3.142 -0.863 3.820 0.437 -1.182
C12 0.101 1.817 -0.605 6.400 1.741 -1.157
H13 1.464 -5.053 0.722 1.150 1.043 -0.182
H14 3.059 -4.896 0.242 1.282 -0.730 -0.850
H15 2.882 -2.502 -0.149 0.454 -0.331 -0.195
H16 0.081 -3.100 0.941 0.348 0.949 -0.239
H17 1.554 -0.645 -0.309 -2.105 0.699 0.780
H18 -1.441 -0.970 0.759 0.449 0.048 -0.140
H19 -2.967 0.766 0.654 2.347 1.575 -0.822
H20 -3.487 3.209 0.144 2.985 -0.964 -0.599
H21 0.585 3.774 -1.335 -1.324 -0.473 0.604
H22 1.274 1.486 -0.694 -3.203 0.721 -0.182

Br/C=C\c1cccc(-c2ccco2)c1:

Energy above the relaxed shape: 0.488 eV

atom x y z Fx Fy Fz
Br1 3.470 1.636 -0.330 0.059 -0.588 -0.053
C2 3.782 -0.228 -0.650 1.597 1.137 -0.513
C3 2.937 -1.223 -0.487 -0.708 -0.541 -0.021
C4 1.544 -1.203 -0.043 -0.957 -0.256 0.309
C5 1.063 -2.335 0.641 1.961 -0.348 -0.686
C6 -0.219 -2.389 1.089 -1.974 0.052 1.489
C7 -1.097 -1.276 0.936 1.653 -1.710 -0.421
C8 -0.620 -0.185 0.188 -4.286 0.213 1.722
C9 -1.551 0.948 -0.019 1.726 0.170 -0.846
C10 -1.371 2.132 -0.672 -2.488 -0.189 0.979
C11 -2.659 2.804 -0.554 0.922 -1.080 0.128
C12 -3.490 1.965 0.132 2.506 0.891 -1.086
O13 -2.786 0.859 0.454 -1.299 -1.233 0.961
C14 0.623 -0.153 -0.270 4.035 -0.379 -1.075
H15 4.811 -0.393 -1.015 -0.780 0.155 0.345
H16 3.353 -2.207 -0.710 -0.119 0.162 0.108
H17 1.768 -3.180 0.799 -0.683 0.631 -0.064
H18 -0.525 -3.279 1.694 0.065 0.940 -0.752
H19 -2.091 -1.366 1.320 -0.310 0.352 0.039
H20 -0.519 2.468 -1.163 1.185 0.499 -0.627
H21 -2.857 3.760 -0.935 -0.457 0.940 -0.344
H22 -4.470 2.062 0.455 -1.424 -0.134 0.559
H23 1.011 0.685 -0.818 -0.222 0.314 -0.153

Cl/C=C/[C@H]1CO1:

Energy above the relaxed shape: 0.282 eV

atom x y z Fx Fy Fz
Cl1 2.152 2.507 -0.292 0.042 0.176 -0.105
C2 1.012 1.237 -0.533 0.594 -1.423 1.808
C3 1.001 0.168 0.332 -3.978 1.454 -5.406
C4 -0.056 -0.890 0.056 0.746 0.208 0.641
C5 -1.477 -0.670 0.345 0.019 -0.072 0.070
O6 -0.991 -0.690 -0.999 0.300 0.203 0.045
H7 0.360 1.373 -1.381 -0.050 -0.189 0.106
H8 1.630 0.069 1.097 2.415 -0.357 2.903
H9 0.316 -1.907 0.129 -0.083 -0.041 -0.042
H10 -1.784 0.304 0.701 -0.003 0.014 -0.004
H11 -2.106 -1.510 0.614 -0.001 0.027 -0.016

OCC[C@H]1CC[C@H]1Oc1ccccc1:

Energy above the relaxed shape: 2.733 eV

atom x y z Fx Fy Fz
O1 0.611 0.346 -3.326 3.153 -2.737 1.646
C2 -0.459 -0.574 -2.954 -1.892 3.330 -4.897
C3 -0.705 -0.599 -1.544 1.756 -0.022 2.370
C4 -0.960 0.839 -1.009 -0.315 -2.888 2.820
C5 -2.435 1.203 -1.081 -0.819 3.527 -3.568
C6 -2.809 0.752 0.282 1.675 -2.609 0.837
C7 -1.263 0.726 0.626 -0.332 2.576 -2.262
O8 -0.765 -0.301 1.359 -1.003 -1.656 0.958
C9 0.549 -0.371 1.653 -0.091 2.142 -1.529
C10 0.972 -1.475 2.363 1.295 -2.674 2.074
C11 2.363 -1.704 2.715 -2.404 4.052 -2.494
C12 3.289 -0.689 2.284 -3.775 -3.100 0.829
C13 2.788 0.305 1.544 0.561 5.904 -2.274
C14 1.415 0.647 1.197 3.573 -7.367 4.409
H15 1.499 -0.130 -2.976 -2.918 1.810 -1.234
H16 -1.339 0.016 -3.568 1.498 -1.642 1.623
H17 -0.366 -1.509 -3.483 0.260 -0.486 0.189
H18 -1.537 -1.248 -1.306 -0.200 -0.190 0.148
H19 0.257 -1.094 -1.097 -1.614 0.937 -0.170
H20 -0.158 1.511 -1.259 -0.136 0.318 -0.386
H21 -3.006 0.848 -2.005 0.633 0.082 1.340
H22 -2.486 2.354 -1.213 -0.135 -1.645 0.460
H23 -3.442 1.323 0.937 -0.265 0.159 0.013
H24 -3.098 -0.325 0.240 -0.237 0.807 0.231
H25 -0.994 1.720 1.020 0.095 -0.293 0.298
H26 0.189 -2.208 2.760 1.135 1.203 -0.844
H27 2.684 -2.455 3.333 0.397 -1.899 1.263
H28 4.229 -0.777 2.653 2.859 0.158 0.436
H29 3.538 1.174 1.241 -1.412 -1.954 0.541
H30 1.264 1.440 0.660 -1.343 4.161 -2.829